Computed bond lengths and angles (isolated molecules, atoms numbered as in the SMILES, hydrogens last)

**CC(=O)[C@@H]1S[C@H]2COCC[C@@]2(O)C[C@@H]1NS(=O)(=O)C1CC1**

bond     length (Å)
C1-C2    1.502
C2=O3    1.216
C2-C4    1.517
C4-S5    1.811
S5-C6    1.815
C6-C7    1.527
C7-O8    1.410
O8-C9    1.420
C9-C10   1.521
C10-C11  1.524
C11-O12  1.430
C11-C13  1.525
C13-C14  1.528
C14-N15  1.465
N15-S16  1.633
S16=O17  1.435
S16=O18  1.427
S16-C19  1.744
C19-C20  1.505
C20-C21  1.497
C14-C4   1.532
C21-C19  1.502
C11-C6   1.537

angle       value (degrees)
C1-C2-O3    122.1
C1-C2-C4    116.2
O3-C2-C4    121.6
C2-C4-S5    108.8
C2-C4-C14   115.2
S5-C4-C14   111.2
C4-S5-C6    99.5
S5-C6-C7    107.4
S5-C6-C11   112.1
C7-C6-C11   110.0
C6-C7-O8    111.7
C7-O8-C9    111.1
O8-C9-C10   111.3
C9-C10-C11  110.8

**CC(=O)[C@@H]1SC[C@H]1OC(F)(F)F**

bond    length (Å)
C1-C2   1.502
C2=O3   1.209
C2-C4   1.514
C4-S5   1.847
S5-C6   1.836
C6-C7   1.521
C7-O8   1.431
O8-C9   1.342
C9-F10  1.320
C9-F11  1.332
C9-F12  1.340
C7-C4   1.528

angle      value (degrees)
C1-C2-O3   123.3
C1-C2-C4   115.7
O3-C2-C4   121.0
C2-C4-S5   112.7
C2-C4-C7   116.8
S5-C4-C7   90.0
C4-S5-C6   76.8
S5-C6-C7   90.6
C6-C7-O8   110.3
C6-C7-C4   97.3
O8-C7-C4   116.0
C7-O8-C9   115.8
O8-C9-F10  108.1
O8-C9-F11  112.8

**CC(=O)[C@@H]1SC[C@@H]2OCCC[C@@]2(Cl)[C@H]1C**

bond      length (Å)
C1-C2     1.512
C2=O3     1.206
C2-C4     1.536
C4-S5     1.802
S5-C6     1.801
C6-C7     1.512
C7-O8     1.411
O8-C9     1.419
C9-C10    1.517
C10-C11   1.524
C11-C12   1.529
C12-Cl13  1.815
C12-C14   1.545
C14-C15   1.531
C14-C4    1.546
C12-C7    1.538

angle       value (degrees)
C1-C2-O3    121.6
C1-C2-C4    115.7
O3-C2-C4    122.5
C2-C4-S5    113.2
C2-C4-C14   115.4
S5-C4-C14   112.9
C4-S5-C6    98.2
S5-C6-C7    110.6
C6-C7-O8    107.4
C6-C7-C12   113.9
O8-C7-C12   111.5
C7-O8-C9    112.4
O8-C9-C10   111.3
C9-C10-C11  109.5